Vibrations (computed, gas phase, harmonic):

C=C/C=C(/C1CC1)[Si](C)(C)C, C10H18Si

Frequencies (harmonic, cm-1): 36, 59, 83, 116, 130, 142, 155, 167, 178, 182, 195, 220, 228, 252, 300, 345, 384, 480, 554, 608, 669, 677, 679, 699, 702, 768, 777, 792, 832, 855, 862, 867, 882, 914, 922, 938, 980, 1021, 1036, 1048, 1080, 1133, 1143, 1202, 1211, 1234, 1287, 1290, 1296, 1326, 1327, 1398, 1452, 1456, 1459, 1461, 1469, 1469, 1470, 1478, 1510, 1614, 1676, 3027, 3028, 3029, 3106, 3106, 3109, 3115, 3118, 3118, 3121, 3136, 3139, 3145, 3152, 3176, 3226, 3241, 3242
Zero-point energy: 156.5 kcal/mol
Entropy at 298.15 K (vibrations below 60 cm^-1 counted as 60): 506.8 J/(mol K)
Rotational constants (GHz): 0.907, 0.868, 0.532

C=C/C=C(/C1CCC1)C1CC1, C11H16

Frequencies (harmonic, cm-1): 53, 61, 95, 122, 140, 168, 223, 246, 298, 327, 392, 446, 482, 618, 675, 692, 741, 795, 798, 823, 844, 908, 913, 923, 936, 939, 941, 965, 982, 1017, 1030, 1054, 1060, 1085, 1102, 1130, 1139, 1176, 1197, 1207, 1219, 1236, 1249, 1256, 1260, 1274, 1285, 1318, 1325, 1368, 1424, 1461, 1473, 1483, 1491, 1514, 1517, 1641, 1698, 3026, 3056, 3061, 3069, 3115, 3120, 3133, 3134, 3142, 3143, 3145, 3148, 3187, 3229, 3240, 3242
Zero-point energy: 150.7 kcal/mol
Entropy at 298.15 K (vibrations below 60 cm^-1 counted as 60): 441.0 J/(mol K)
Rotational constants (GHz): 1.388, 0.800, 0.544

C=C/C=C(\CC(C)=O)C1CC1, C10H14O

Frequencies (harmonic, cm-1): 39, 52, 59, 92, 140, 155, 164, 179, 242, 294, 350, 404, 459, 499, 534, 547, 657, 672, 765, 797, 820, 839, 894, 911, 916, 925, 942, 977, 1015, 1030, 1048, 1050, 1076, 1084, 1139, 1150, 1196, 1204, 1215, 1241, 1268, 1293, 1329, 1334, 1394, 1429, 1459, 1472, 1472, 1485, 1490, 1516, 1644, 1700, 1771, 3042, 3070, 3113, 3130, 3144, 3147, 3152, 3154, 3158, 3164, 3173, 3233, 3244, 3246
Zero-point energy: 134.4 kcal/mol
Entropy at 298.15 K (vibrations below 60 cm^-1 counted as 60): 460.5 J/(mol K)
Rotational constants (GHz): 1.022, 0.998, 0.557